Geometry, computed (isolated molecules, Å, at the energy minimum)

27
C10H13NO3
H -2.083 0.179 4.094
C -3.188 0.444 2.412
O -0.123 -0.860 0.810
C 2.090 0.105 -3.967
C 1.211 -0.807 -1.905
H -2.528 0.065 0.383
H -2.972 1.515 2.358
H 0.902 -1.674 -3.835
C 2.532 1.217 -1.873
C 2.669 1.150 -3.250
H 1.561 -0.491 1.936
N -2.982 -0.124 3.742
O -0.382 0.627 2.486
H 3.235 1.913 -3.766
H 2.980 2.014 -1.298
O 1.736 0.387 0.161
C -2.330 -0.286 1.397
C 1.288 -0.696 0.908
H 1.711 -1.630 0.545
C 1.808 0.234 -1.202
H -2.540 -1.356 1.416
C 1.366 -0.864 -3.289
H -3.681 0.224 4.383
C -0.862 -0.096 1.654
H -4.234 0.304 2.140
H 2.201 0.053 -5.040
H 0.614 -1.550 -1.399

Structure: NCCC(=O)OCOc1ccccc1